## Enthalpies of isomers of C12H17N3O2 (calculated, gas phase, 298.15 K, from a machine-learned potential, ±0.012 eV)

isomer,enthalpy above the lowest of these (eV)
CCO[C@@H]1CCC[C@@H]1C(=O)Nc1ccncn1,0.056
CCO[C@@H]1CCC[C@H]1C(=O)Nc1ccncn1,0.000